# Calculated geometry (gas phase, Å, at the energy minimum)

34
C10H16ClFN6
H -0.3718 2.0475 -3.5196
H 0.1719 3.1411 -2.2508
C -1.1153 -0.4803 -0.1186
H -1.9096 -1.8553 3.8004
H -2.8466 -1.6331 1.5008
C 3.2321 -0.8007 -3.0580
N 2.7236 0.2085 -3.7580
H -2.1764 -0.4605 -0.3732
C -0.9787 -0.8985 1.3383
H -1.4650 2.4551 -2.1840
N 0.0235 1.0994 -1.6976
N -1.2164 0.3037 2.1637
N 1.6213 -0.5515 -1.3423
N -1.8980 -1.9553 1.6434
H 0.9167 2.2646 0.5881
H 3.0986 -1.9737 -1.2470
N 1.6697 0.8509 -3.2895
C 0.4900 1.2757 0.7468
H -2.4327 -3.3742 3.0711
C -0.4327 2.2549 -2.4574
H 1.2959 0.5487 0.7660
C -1.7387 -2.5441 2.9640
H -0.7273 -2.9369 3.0549
H -0.6289 -1.2216 -0.7447
H -1.4411 0.0799 3.1227
Cl 1.0313 1.1079 3.4131
C 2.6771 -1.1695 -1.8372
H 4.0939 -1.2947 -3.4790
H -1.3249 1.6426 -0.2799
F -0.7757 2.5141 2.3190
C -0.5154 0.9187 -0.3515
H 0.0284 -1.2918 1.5232
C 1.1360 0.4443 -2.1149
C -0.2152 1.2839 2.0878
SMILES: CN[C@H]1C[C@H](N(C)c2nccnn2)C[C@](F)(Cl)N1

34
C10H16ClFN6
H -0.2952 0.9505 2.3252
F -1.4896 1.4319 -0.6819
H -0.3393 -2.1530 -2.0898
C -2.2933 -3.2625 1.9741
H -3.6687 -4.8162 1.3325
N -0.3269 -1.3457 -0.1808
C 2.6200 3.1902 -1.7185
C 1.3738 1.4575 -0.5458
H 3.0529 2.3597 0.0937
N -1.8914 -2.9819 -0.6650
H -1.6621 0.1738 1.5303
N 2.6520 2.0694 -0.7901
C -0.1145 -1.2064 -1.6135
N -1.4266 -2.3398 1.6005
H -2.4705 -3.3697 3.0371
C -2.9570 -4.0575 1.0471
C 0.2908 -0.4538 0.8073
C -1.2399 -2.2454 0.2657
H 2.0478 4.0574 -1.3689
H 0.9615 1.1927 -1.5227
H 2.1908 2.8552 -2.6621
H 0.9240 -0.9552 -1.8044
H -0.7597 -0.4401 -2.0440
C -0.7993 1.8092 0.4719
H 3.6374 3.5205 -1.9135
H 0.5581 -1.0909 1.6481
C 1.5701 0.2204 0.3183
H 2.1076 0.5474 1.2119
H 0.3156 3.2282 -0.3695
Cl -1.8144 3.0591 1.2383
N -2.7476 -3.8980 -0.2566
C -0.6769 0.6013 1.3667
H 2.2166 -0.4840 -0.2012
N 0.4541 2.3758 0.1592
SMILES: CN[C@H]1C[C@H](N(C)c2nccnn2)C[C@@](F)(Cl)N1

43
C13H21N5O2S2
C -0.6285 0.2955 -4.6040
C -2.4218 0.9766 -0.9038
H 0.0502 -0.5221 2.6992
H 3.1667 0.9462 3.0270
H -0.0870 0.0139 -6.8018
N 2.5724 -1.2338 -5.3272
C 1.2948 -2.2035 0.2703
C -0.2144 0.8752 1.0978
H 1.8079 -1.8279 -0.6169
N -1.4235 0.6837 -3.5513
H 0.1523 1.8798 0.8660
C -0.7234 0.3657 -2.4938
H 2.3268 0.3051 0.9311
H 1.5174 -2.2310 2.4096
C 0.5289 -0.2446 -4.1364
N 2.9511 -0.0377 2.9316
C 2.0004 -0.2311 1.8331
C -0.4747 1.8743 3.7856
O 0.4718 -0.2041 -2.7468
H -2.4115 1.8008 -0.1901
H -2.8870 -0.5235 0.5900
H 1.3213 0.9852 4.0037
H -1.1697 1.0686 4.0589
C 0.6131 0.3142 2.2588
C -0.1668 0.0506 -0.1752
O -3.4078 -1.2225 -1.2901
S -1.1822 0.5330 -6.2319
N -1.0472 0.5776 -1.1985
C 1.9733 -1.7369 1.5497
C 1.6579 -0.7911 -4.7644
N 0.7855 1.3828 3.2430
H -0.9748 2.5247 3.0702
H 1.3145 -3.2915 0.2221
H -2.5939 -1.7350 -1.2834
H -0.2674 2.4654 4.6746
C -3.2759 -0.1637 -0.3681
H 3.0097 -2.0855 1.4976
H -2.8447 1.3362 -1.8375
H 0.8393 0.0905 -0.5836
H -1.2459 0.9712 1.4342
S -0.4474 -1.7442 0.1235
H 3.8184 -0.5113 2.7169
H -4.2783 0.2244 -0.1897
SMILES: CN[C@H]1C[C@H](N(CCO)c2nc(S)c(C#N)o2)SCC[C@@H]1N

43
C13H21N5O2S2
S -1.4731 -0.4300 -1.0529
C 0.9880 -0.2098 0.3148
C -3.3798 0.4703 1.7800
O -0.0725 2.3798 -0.4672
C -1.1496 4.2650 -0.0261
H 1.4251 0.2694 1.1926
C 0.6505 -2.6769 -0.4502
H -2.5552 5.6956 0.9923
H 1.2849 0.3874 -0.5425
H 3.0925 -2.5211 -0.7649
N -1.0106 1.0372 1.1606
C -1.9947 0.9036 2.2343
C 3.8763 -0.8562 0.0964
H 0.5782 -0.3218 -2.2720
N -1.6152 3.3166 0.8600
N 1.3347 -3.9713 -0.3516
C 1.5760 -1.6262 0.1756
O -3.4419 -0.9079 1.4500
C 0.3022 -2.4389 -1.9134
C -0.9398 2.2380 0.5479
H -4.0690 0.6191 2.6111
H 4.0359 -1.2111 1.1244
C -0.2293 -1.0467 -2.2132
N 1.1718 4.6237 -2.7979
C -0.5230 -0.1727 0.5114
H -3.2083 -1.0230 0.5234
H -2.0623 1.8704 2.7280
N 2.8079 -1.5641 -0.5917
H -0.2864 -2.6764 0.1176
C -0.2163 3.7100 -0.8439
H 1.3685 -4.2773 0.6130
H 4.8035 -0.9780 -0.4587
H -0.7455 -1.0309 -3.1728
C 0.5507 4.1974 -1.9151
H -1.6094 0.1728 2.9454
H -0.4447 -3.1822 -2.2034
H 1.7704 -1.9898 1.2025
S -1.7349 5.9018 -0.0427
H 0.8197 -4.6771 -0.8621
H 1.1929 -2.6051 -2.5211
H -3.7119 1.0973 0.9496
H -0.8131 -0.9705 1.1928
H 3.6569 0.2096 0.1398
SMILES: CN[C@H]1C[C@@H](N(CCO)c2nc(S)c(C#N)o2)SCC[C@H]1N

43
C13H21N5O2S2
H 2.6381 1.3958 0.5244
C 2.4183 -2.7587 0.6864
C -2.6188 -1.5323 -0.6117
H 0.4560 -1.0399 1.0170
H 0.5198 2.2919 -0.8201
H 2.7852 1.0600 -2.4914
N -1.5306 1.8256 0.4044
H 1.3937 -2.8510 1.0431
C -2.6542 -2.5288 0.5249
C -4.8855 2.3230 1.6833
H 0.8199 2.6586 -2.5076
C 0.6994 -0.3152 0.2414
O -3.4555 0.6902 0.6207
H 3.8277 -1.3493 0.4494
H -1.3452 -3.6952 1.3815
C 2.4450 1.5953 -1.6012
H 2.4561 -3.1861 -0.3249
C 2.8774 0.8079 -0.3699
C -2.1704 0.6988 0.2012
N -5.8944 2.6718 2.1408
H -2.9396 -2.0213 1.4495
C -0.3326 -0.5065 -0.8590
H 4.7600 1.3132 -1.0090
H 2.9754 2.5528 -1.5768
H 3.0540 -3.3535 1.3391
C 2.1422 -0.5326 -0.2315
C -2.4654 2.6343 1.0074
H 2.1325 -1.0152 -1.2238
H -3.4012 -3.2950 0.2998
H -3.6211 -1.1474 -0.7872
O -1.3566 -3.0964 0.6335
H -2.2848 -2.0318 -1.5203
N 4.3237 0.5758 -0.4725
C -3.6398 1.9648 1.1469
H 0.5886 0.6709 0.6877
N 2.8548 -1.3689 0.7295
H -0.2402 -1.5267 -1.2268
S -2.0340 4.2557 1.4547
H 4.7512 0.5940 0.4434
N -1.7064 -0.4255 -0.3588
H -3.2379 4.5631 1.9544
S -0.0636 0.5330 -2.3360
C 0.9588 1.9009 -1.7357
SMILES: CN[C@H]1C[C@@H](N(CCO)c2nc(S)c(C#N)o2)SCC[C@@H]1N